**Computed bonds broken and formed (gas phase, 298.15 K, bond dissociation enthalpies in kcal/mol, machine-learned potential, ±0.5 kcal/mol)**

ClC1C=CC=C1 + bromine, BrBr → hydrogen bromide, Br + ClC1(Br)C=CC=C1
Broken: H-C in ClC1C=CC=C1 77.0, Br-Br in bromine, BrBr 46.0
Formed: H-Br in hydrogen bromide, Br 87.2, C-Br in ClC1(Br)C=CC=C1 44.0
ΔH = 123.0 - 131.2 = -8.2 kcal/mol

CCOc1cnncc1C(F)F + water, O → OC(F)F + CCOc1ccnnc1
Broken: C-C in CCOc1cnncc1C(F)F 102.4, O-H in water, O 118.6
Formed: C-O in OC(F)F 111.9, C-H in CCOc1ccnnc1 111.5
ΔH = 221.0 - 223.4 = -2.4 kcal/mol